# Calculated bond strengths (gas phase, 298.15 K, ±3 kJ/mol)

## CC(=O)Nc1cccc(C(=O)OC[N+](=O)[O-])c1

bond: radicals formed; bond dissociation enthalpy (kJ/mol)
C-N: [CH2]OC(=O)c1cccc(NC(C)=O)c1 + O=[N+][O-]; 244
C-N: C[C]=O (acetyl radical) + [NH]c1cccc(C(=O)OC[N+](=O)[O-])c1; 353
C-O: CC(=O)Nc1cccc(C([O])=O)c1 + [CH2][N+](=O)[O-]; 366
C-C: [CH3] (methyl radical) + O=[C]Nc1cccc(C(=O)OC[N+](=O)[O-])c1; 371
C-H: CC(=O)Nc1cccc(C(=O)O[CH][N+](=O)[O-])c1 + [H] (hydrogen atom); 404
N-H: CC(=O)[N]c1cccc(C(=O)OC[N+](=O)[O-])c1 + [H] (hydrogen atom); 409
C-H: [CH2]C(=O)Nc1cccc(C(=O)OC[N+](=O)[O-])c1 + [H] (hydrogen atom); 410
C-O: CC(=O)Nc1cccc([C]=O)c1 + [O]C[N+](=O)[O-]; 416
C-N: CC([NH])=O + O=C(OC[N+](=O)[O-])c1c[c]ccc1; 462
C-C: CC(=O)Nc1c[c]ccc1 + O=[C]OC[N+](=O)[O-]; 466
C-H: CC(=O)Nc1c[c]cc(C(=O)OC[N+](=O)[O-])c1 + [H] (hydrogen atom); 473
C-H: CC(=O)Nc1[c]ccc(C(=O)OC[N+](=O)[O-])c1 + [H] (hydrogen atom); 475
C-H: CC(=O)Nc1[c]c(C(=O)OC[N+](=O)[O-])ccc1 + [H] (hydrogen atom); 479
C-H: CC(=O)Nc1cc[c]c(C(=O)OC[N+](=O)[O-])c1 + [H] (hydrogen atom); 479

## CC(=O)OCOC(=O)c1cccc(Br)c1

C-Br: CC(=O)OCOC(=O)c1c[c]ccc1 + [Br] (bromine atom); 342
C-O: CC([O])=O + [CH2]OC(=O)c1cccc(Br)c1; 375
C-O: [CH2]OC(C)=O + [O]C(=O)c1cccc(Br)c1; 380
C-C: [CH3] (methyl radical) + O=[C]OCOC(=O)c1cccc(Br)c1; 398
C-O: C[C]=O (acetyl radical) + [O]COC(=O)c1cccc(Br)c1; 405
C-O: CC(=O)OC[O] + O=[C]c1cccc(Br)c1; 407
C-H: [CH2]C(=O)OCOC(=O)c1cccc(Br)c1 + [H] (hydrogen atom); 412
C-H: CC(=O)O[CH]OC(=O)c1cccc(Br)c1 + [H] (hydrogen atom); 421
C-C: CC(=O)OCO[C]=O + Brc1c[c]ccc1; 450
C-H: CC(=O)OCOC(=O)c1c[c]cc(Br)c1 + [H] (hydrogen atom); 474
C-H: CC(=O)OCOC(=O)c1cc[c]c(Br)c1 + [H] (hydrogen atom); 478
C-H: CC(=O)OCOC(=O)c1[c]ccc(Br)c1 + [H] (hydrogen atom); 480
C-H: CC(=O)OCOC(=O)c1[c]c(Br)ccc1 + [H] (hydrogen atom); 483

## CC(=O)OCOC(=O)c1cccc(C#N)c1

C-O: CC([O])=O + [CH2]OC(=O)c1cccc(C#N)c1; 375
C-O: [CH2]OC(C)=O + N#Cc1cccc(C([O])=O)c1; 382
C-C: [CH3] (methyl radical) + N#Cc1cccc(C(=O)OCO[C]=O)c1; 399
C-O: C[C]=O (acetyl radical) + N#Cc1cccc(C(=O)OC[O])c1; 405
C-O: CC(=O)OC[O] + N#Cc1cccc([C]=O)c1; 409
C-H: [CH2]C(=O)OCOC(=O)c1cccc(C#N)c1 + [H] (hydrogen atom); 412
C-H: CC(=O)O[CH]OC(=O)c1cccc(C#N)c1 + [H] (hydrogen atom); 421
C-C: CC(=O)OCO[C]=O + N#Cc1c[c]ccc1; 450
C-H: CC(=O)OCOC(=O)c1c[c]cc(C#N)c1 + [H] (hydrogen atom); 476
C-H: CC(=O)OCOC(=O)c1[c]ccc(C#N)c1 + [H] (hydrogen atom); 479
C-H: CC(=O)OCOC(=O)c1cc[c]c(C#N)c1 + [H] (hydrogen atom); 480
C-H: CC(=O)OCOC(=O)c1[c]c(C#N)ccc1 + [H] (hydrogen atom); 485
C-C: CC(=O)OCOC(=O)c1c[c]ccc1 + [C]#N; 556

## CC(=O)OCOC(=O)c1cccc(C(C)=O)c1

C-C: CC(=O)OCOC(=O)c1cccc([C]=O)c1 + [CH3] (methyl radical); 359
C-O: CC([O])=O + [CH2]OC(=O)c1cccc(C(C)=O)c1; 375
C-O: [CH2]OC(C)=O + CC(=O)c1cccc(C([O])=O)c1; 379
C-C: [CH3] (methyl radical) + CC(=O)c1cccc(C(=O)OCO[C]=O)c1; 400
C-H: [CH2]C(=O)c1cccc(C(=O)OCOC(C)=O)c1 + [H] (hydrogen atom); 404
C-O: C[C]=O (acetyl radical) + CC(=O)c1cccc(C(=O)OC[O])c1; 405
C-O: CC(=O)OC[O] + CC(=O)c1cccc([C]=O)c1; 408
C-C: CC(=O)OCOC(=O)c1c[c]ccc1 + C[C]=O (acetyl radical); 411
C-H: [CH2]C(=O)OCOC(=O)c1cccc(C(C)=O)c1 + [H] (hydrogen atom); 412
C-H: CC(=O)O[CH]OC(=O)c1cccc(C(C)=O)c1 + [H] (hydrogen atom); 422
C-C: CC(=O)OCO[C]=O + CC(=O)c1c[c]ccc1; 453
C-H: CC(=O)OCOC(=O)c1cc[c]c(C(C)=O)c1 + [H] (hydrogen atom); 472
C-H: CC(=O)OCOC(=O)c1[c]c(C(C)=O)ccc1 + [H] (hydrogen atom); 473
C-H: CC(=O)OCOC(=O)c1c[c]cc(C(C)=O)c1 + [H] (hydrogen atom); 473
C-H: CC(=O)OCOC(=O)c1[c]ccc(C(C)=O)c1 + [H] (hydrogen atom); 478

## CC(=O)OCOC(=O)c1cccc(C(C)C)c1

C-C: C[CH]c1cccc(C(=O)OCOC(C)=O)c1 + [CH3] (methyl radical); 326
C-H: C[C](C)c1cccc(C(=O)OCOC(C)=O)c1 + [H] (hydrogen atom); 364
C-O: CC([O])=O + [CH2]OC(=O)c1cccc(C(C)C)c1; 375
C-O: [CH2]OC(C)=O + CC(C)c1cccc(C([O])=O)c1; 377
C-C: [CH3] (methyl radical) + CC(C)c1cccc(C(=O)OCO[C]=O)c1; 399
C-O: C[C]=O (acetyl radical) + CC(C)c1cccc(C(=O)OC[O])c1; 405
C-O: CC(=O)OC[O] + CC(C)c1cccc([C]=O)c1; 406
C-H: [CH2]C(=O)OCOC(=O)c1cccc(C(C)C)c1 + [H] (hydrogen atom); 417
C-H: CC(=O)O[CH]OC(=O)c1cccc(C(C)C)c1 + [H] (hydrogen atom); 421
C-C: CC(=O)OCOC(=O)c1c[c]ccc1 + C[CH]C (isopropyl radical); 425
C-H: [CH2]C(C)c1cccc(C(=O)OCOC(C)=O)c1 + [H] (hydrogen atom); 425
C-C: CC(=O)OCO[C]=O + CC(C)c1c[c]ccc1; 453
C-H: CC(=O)OCOC(=O)c1cc[c]c(C(C)C)c1 + [H] (hydrogen atom); 471
C-H: CC(=O)OCOC(=O)c1c[c]cc(C(C)C)c1 + [H] (hydrogen atom); 473
C-H: CC(=O)OCOC(=O)c1[c]ccc(C(C)C)c1 + [H] (hydrogen atom); 479
C-H: CC(=O)OCOC(=O)c1[c]c(C(C)C)ccc1 + [H] (hydrogen atom); 480

## CC(=O)OCOC(=O)c1cccc(C(F)(F)F)c1

C-O: CC([O])=O + [CH2]OC(=O)c1cccc(C(F)(F)F)c1; 375
C-O: [CH2]OC(C)=O + [O]C(=O)c1cccc(C(F)(F)F)c1; 381
C-C: [CH3] (methyl radical) + O=[C]OCOC(=O)c1cccc(C(F)(F)F)c1; 399
C-O: C[C]=O (acetyl radical) + [O]COC(=O)c1cccc(C(F)(F)F)c1; 405
C-O: CC(=O)OC[O] + O=[C]c1cccc(C(F)(F)F)c1; 408
C-H: [CH2]C(=O)OCOC(=O)c1cccc(C(F)(F)F)c1 + [H] (hydrogen atom); 412
C-H: CC(=O)O[CH]OC(=O)c1cccc(C(F)(F)F)c1 + [H] (hydrogen atom); 421
C-C: CC(=O)OCO[C]=O + FC(F)(F)c1c[c]ccc1; 451
C-C: CC(=O)OCOC(=O)c1c[c]ccc1 + F[C](F)F; 460
C-H: CC(=O)OCOC(=O)c1c[c]cc(C(F)(F)F)c1 + [H] (hydrogen atom); 476
C-H: CC(=O)OCOC(=O)c1cc[c]c(C(F)(F)F)c1 + [H] (hydrogen atom); 478
C-H: CC(=O)OCOC(=O)c1[c]ccc(C(F)(F)F)c1 + [H] (hydrogen atom); 479
C-H: CC(=O)OCOC(=O)c1[c]c(C(F)(F)F)ccc1 + [H] (hydrogen atom); 483
C-F: CC(=O)OCOC(=O)c1cccc([C](F)F)c1 + [F] (fluorine atom); 499

## CC(=O)OCOC(=O)c1cccc(C(N)=O)c1

C-O: CC([O])=O + [CH2]OC(=O)c1cccc(C(N)=O)c1; 377
C-O: [CH2]OC(C)=O + NC(=O)c1cccc(C([O])=O)c1; 380
C-C: [CH3] (methyl radical) + NC(=O)c1cccc(C(=O)OCO[C]=O)c1; 400
C-O: C[C]=O (acetyl radical) + NC(=O)c1cccc(C(=O)OC[O])c1; 405
C-O: CC(=O)OC[O] + NC(=O)c1cccc([C]=O)c1; 408
C-H: [CH2]C(=O)OCOC(=O)c1cccc(C(N)=O)c1 + [H] (hydrogen atom); 412
C-N: CC(=O)OCOC(=O)c1cccc([C]=O)c1 + [NH2] (amino radical); 415
C-H: CC(=O)O[CH]OC(=O)c1cccc(C(N)=O)c1 + [H] (hydrogen atom); 422
C-C: CC(=O)OCOC(=O)c1c[c]ccc1 + N[C]=O; 423
C-C: CC(=O)OCO[C]=O + NC(=O)c1c[c]ccc1; 454
C-H: CC(=O)OCOC(=O)c1[c]c(C(N)=O)ccc1 + [H] (hydrogen atom); 468
N-H: CC(=O)OCOC(=O)c1cccc(C([NH])=O)c1 + [H] (hydrogen atom); 469
C-H: CC(=O)OCOC(=O)c1cc[c]c(C(N)=O)c1 + [H] (hydrogen atom); 469
C-H: CC(=O)OCOC(=O)c1c[c]cc(C(N)=O)c1 + [H] (hydrogen atom); 474
C-H: CC(=O)OCOC(=O)c1[c]ccc(C(N)=O)c1 + [H] (hydrogen atom); 479

## CC(=O)OCOC(=O)c1cccc(C2CC2)c1

C-O: CC([O])=O + [CH2]OC(=O)c1cccc(C2CC2)c1; 374
C-O: [CH2]OC(C)=O + [O]C(=O)c1cccc(C2CC2)c1; 376
C-C: [CH3] (methyl radical) + O=[C]OCOC(=O)c1cccc(C2CC2)c1; 399
C-O: C[C]=O (acetyl radical) + [O]COC(=O)c1cccc(C2CC2)c1; 405
C-O: CC(=O)OC[O] + O=[C]c1cccc(C2CC2)c1; 405
C-H: CC(=O)OCOC(=O)c1cccc([C]2CC2)c1 + [H] (hydrogen atom); 410
C-H: [CH2]C(=O)OCOC(=O)c1cccc(C2CC2)c1 + [H] (hydrogen atom); 412
C-H: CC(=O)O[CH]OC(=O)c1cccc(C2CC2)c1 + [H] (hydrogen atom); 420
C-C: CC(=O)OCO[C]=O + [c]1cccc(C2CC2)c1; 453
C-H: CC(=O)OCOC(=O)c1cccc(C2[CH]C2)c1 + [H] (hydrogen atom); 453
C-H: CC(=O)OCOC(=O)c1cc[c]c(C2CC2)c1 + [H] (hydrogen atom); 469
C-H: CC(=O)OCOC(=O)c1c[c]cc(C2CC2)c1 + [H] (hydrogen atom); 472
C-C: CC(=O)OCOC(=O)c1c[c]ccc1 + [CH]1CC1; 473
C-H: CC(=O)OCOC(=O)c1[c]c(C2CC2)ccc1 + [H] (hydrogen atom); 477
C-H: CC(=O)OCOC(=O)c1[c]ccc(C2CC2)c1 + [H] (hydrogen atom); 479